## Conformers (computed, isolated molecules, atoms numbered as in the SMILES, hydrogens last, ±0.1 kcal/mol)

### C[C@H]1C[C@@H](/C(Cl)=N\O)CCS1

conformer	shape	ΔE (kcal/mol)
1	C3-C4-C5-Cl6 63°; C5-N7-O8-H19 -180°; C1 on C2 equatorial; C5 on C4 equatorial	0.00
2	C3-C4-C5-Cl6 -116°; C5-N7-O8-H19 179°; C1 on C2 equatorial; C5 on C4 equatorial	2.06
3	C3-C4-C5-Cl6 77°; C5-N7-O8-H19 -178°	4.78
4	C3-C4-C5-Cl6 55°; C5-N7-O8-H19 179°	4.95
5	C3-C4-C5-Cl6 116°; C5-N7-O8-H19 -177°; C1 on C2 axial; C5 on C4 axial	5.05

### O=S(=O)(N[C@H]1CC[C@H]2OCOCC[C@H]2N1)c1ccccc1

conformer	shape	ΔE (kcal/mol)
1	O1-S2-N4-C5 161°; S2-N4-C5-C6 160°; O1-S2-C16-C17 -140°; N4 on C5 equatorial; O9 on C8 axial; C13 on C14 equatorial; hydrogen bond N15-H···O3 2.27 Å	0.00
2	O1-S2-N4-C5 75°; S2-N4-C5-C6 162°; O1-S2-C16-C17 7°; N4 on C5 equatorial; O9 on C8 axial; C13 on C14 equatorial	2.31
3	O1-S2-N4-C5 -177°; S2-N4-C5-C6 100°; O1-S2-C16-C17 -150°; N4 on C5 equatorial; O9 on C8 axial; C13 on C14 equatorial	3.40
4	O1-S2-N4-C5 -32°; S2-N4-C5-C6 88°; O1-S2-C16-C17 -174°; N4 on C5 equatorial; O9 on C8 axial; C13 on C14 equatorial	4.38
5	O1-S2-N4-C5 180°; S2-N4-C5-C6 158°; O1-S2-C16-C17 30°; N4 on C5 axial; O9 on C8 equatorial; C13 on C14 axial	5.12

### O=S(=O)(N[C@H]1CC[C@H]2OCOCC[C@@H]2N1)c1ccccc1

conformer	shape	ΔE (kcal/mol)
1	O1-S2-N4-C5 -47°; S2-N4-C5-C6 163°; O1-S2-C16-C17 9°; N4 on C5 axial; O9 on C8 equatorial; C13 on C14 equatorial	0.00
2	O1-S2-N4-C5 155°; S2-N4-C5-C6 167°; O1-S2-C16-C17 -149°; N4 on C5 axial; O9 on C8 equatorial; C13 on C14 equatorial; hydrogen bond N15-H···O3 2.28 Å	0.80
3	O1-S2-N4-C5 -31°; S2-N4-C5-C6 96°; O1-S2-C16-C17 7°; N4 on C5 axial; O9 on C8 equatorial; C13 on C14 equatorial	2.86
4	O1-S2-N4-C5 178°; S2-N4-C5-C6 156°; O1-S2-C16-C17 29°; N4 on C5 axial; O9 on C8 equatorial; C13 on C14 equatorial	2.95
5	O1-S2-N4-C5 -177°; S2-N4-C5-C6 109°; O1-S2-C16-C17 -150°; N4 on C5 axial; O9 on C8 equatorial; C13 on C14 equatorial	4.11